**Computed geometry and vibrations (gas phase, Å, at the energy minimum)**

CS(=O)(=O)c1nnsc1OCC=O, C5H6N2O4S2

Harmonic vibrations (cm^-1): 46, 66, 83, 110, 157, 170, 207, 220, 256, 282, 298, 322, 348, 395, 438, 507, 542, 560, 583, 676, 687, 748, 771, 780, 842, 870, 949, 980, 990, 1078, 1110, 1168, 1228, 1286, 1292, 1338, 1356, 1359, 1385, 1400, 1449, 1455, 1485, 1534, 1795, 2976, 3068, 3074, 3126, 3175, 3198
Zero-point energy: 324 kJ/mol
Entropy at 298.15 K (vibrations below 60 cm^-1 counted as 60): 468.7 J/(mol K)
Rotational constants (GHz): 0.838, 0.682, 0.468

19
C5H6N2O4S2
S 0.0498 0.2893 -1.3009
N -2.2213 -0.5571 -0.1445
H -0.3812 0.1547 -3.5356
H 1.6896 1.1531 0.5780
H 2.2390 1.1597 2.2554
H 2.9654 -0.9738 1.0008
N -2.9436 -0.7135 0.9080
O 0.2696 0.8238 2.0729
O 1.1250 -0.6618 -1.2817
S -2.1317 -0.2120 2.2910
H -1.8661 0.5878 -2.6299
C 1.9807 -0.7953 1.4603
C -0.9987 -0.0625 -2.6661
O 1.2929 -1.6882 1.8798
C -0.7475 0.2660 1.4199
C -0.9961 -0.0094 0.0891
O 0.3787 1.6865 -1.3025
H -1.2866 -1.1078 -2.6381
C 1.5821 0.6604 1.5441

C#Cc1ccc2cc(CN)oc2c1, C11H9NO

Harmonic vibrations (cm^-1): 63, 70, 116, 133, 204, 245, 257, 307, 360, 408, 434, 460, 463, 523, 578, 614, 644, 658, 662, 720, 751, 760, 810, 841, 844, 880, 889, 908, 952, 969, 983, 1103, 1133, 1144, 1151, 1176, 1224, 1285, 1304, 1329, 1362, 1380, 1398, 1463, 1484, 1517, 1613, 1643, 1666, 1670, 2163, 3061, 3113, 3194, 3210, 3220, 3257, 3463, 3500, 3585
Zero-point energy: 451 kJ/mol
Entropy at 298.15 K (vibrations below 60 cm^-1 counted as 60): 433.6 J/(mol K)
Rotational constants (GHz): 2.356, 0.420, 0.366

22
C11H9NO
H 1.7546 1.3949 -3.0441
C 1.2441 1.0862 -2.1438
C 0.8164 1.4766 0.2254
O -0.7121 -0.1411 1.2271
H -2.9082 -1.3068 2.2133
N -1.4231 -2.6345 2.7971
C 3.0525 3.9293 -1.0158
H -1.5494 -2.2202 -1.1810
C -1.1394 -1.4307 -0.5754
H -0.7410 -3.2581 2.3844
C -2.1967 -1.9849 1.7413
H 0.9681 2.0401 1.1333
H 0.2632 -0.5788 -3.0730
H -2.7738 -2.7408 1.2113
C -0.0087 0.3698 0.1768
H -0.8997 -1.9392 3.3131
C -1.3890 -1.2351 0.7412
C 1.4512 1.8337 -0.9662
H 3.6936 4.7750 -1.0349
C 2.3203 2.9695 -0.9926
C -0.2330 -0.3872 -0.9765
C 0.4100 -0.0180 -2.1610